## Effects of one substituent (computed, isolated molecules, 298.15 K, from a machine-learned potential, ±0.5 kcal/mol)

### Bond dissociation enthalpy

{"substituent": "cyclopropyl", "molecule": "CS(=O)(=O)COCOCC1CC1", "product": "[CH2]OCS(C)(=O)=O + [O]CC1CC1", "bond_dissociation_enthalpy_kcal_per_mol": 90.1}
{"substituent": "H", "molecule": "COCOCS(C)(=O)=O", "product": "C[O] + [CH2]OCS(C)(=O)=O", "bond_dissociation_enthalpy_kcal_per_mol": 90.7}
{"substituent": "methoxy", "molecule": "COCOCOCS(C)(=O)=O", "product": "COC[O] + [CH2]OCS(C)(=O)=O", "bond_dissociation_enthalpy_kcal_per_mol": 89.8}
{"substituent": "dihydroxyboryl", "molecule": "CS(=O)(=O)COCOCB(O)O", "product": "[CH2]OCS(C)(=O)=O + [O]CB(O)O", "bond_dissociation_enthalpy_kcal_per_mol": 88.7}
{"substituent": "vinyl", "molecule": "C=CCOCOCS(C)(=O)=O", "product": "C=CC[O] + [CH2]OCS(C)(=O)=O", "bond_dissociation_enthalpy_kcal_per_mol": 91.2}

{"substituent": "carboxy", "molecule": "O=C(O)CNC(=O)NCc1ccccc1", "product": "O=C(O)CNC(=O)N[CH]c1ccccc1 + [H]", "bond_dissociation_enthalpy_kcal_per_mol": 84.9}
{"substituent": "bromo", "molecule": "O=C(NCBr)NCc1ccccc1", "product": "O=C(N[CH]c1ccccc1)NCBr + [H]", "bond_dissociation_enthalpy_kcal_per_mol": 83.1}
{"substituent": "aminomethyl", "molecule": "NCCNC(=O)NCc1ccccc1", "product": "NCCNC(=O)N[CH]c1ccccc1 + [H]", "bond_dissociation_enthalpy_kcal_per_mol": 82.5}
{"substituent": "formyl", "molecule": "O=CCNC(=O)NCc1ccccc1", "product": "O=CCNC(=O)N[CH]c1ccccc1 + [H]", "bond_dissociation_enthalpy_kcal_per_mol": 82.6}
{"substituent": "hydroxymethyl", "molecule": "O=C(NCCO)NCc1ccccc1", "product": "O=C(N[CH]c1ccccc1)NCCO + [H]", "bond_dissociation_enthalpy_kcal_per_mol": 83.7}

### Proton affinity

{"substituent": "trifluoromethyl", "molecule": "NC(N)C(=O)NCC(F)(F)F", "product": "NC([NH3+])C(=O)NCC(F)(F)F", "proton_affinity_kcal_per_mol": 217.4}
{"substituent": "acetyl", "molecule": "CC(=O)CNC(=O)C(N)N", "product": "CC(=O)CNC(=O)C(N)[NH3+]", "proton_affinity_kcal_per_mol": 224.8}
{"substituent": "carboxy", "molecule": "NC(N)C(=O)NCC(=O)O", "product": "NC([NH3+])C(=O)NCC(=O)O", "proton_affinity_kcal_per_mol": 223.1}
{"substituent": "phenyl", "molecule": "NC(N)C(=O)NCc1ccccc1", "product": "NC([NH3+])C(=O)NCc1ccccc1", "proton_affinity_kcal_per_mol": 223.6}
{"substituent": "chloro", "molecule": "NC(N)C(=O)NCCl", "product": "NC([NH3+])C(=O)NCCl", "proton_affinity_kcal_per_mol": 217.1}